Geometry, calculated (isolated molecules, Å, at the energy minimum)

COc1c(C(F)(F)F)c(NN)nc2nsnc12, C7H6F3N5OS:

Rotational constants (GHz): 0.622, 0.365, 0.240

23
COc1c(C(F)(F)F)c(NN)nc2nsnc12
S -3.8189 -0.0527 -0.6730
F 2.0775 -0.2970 2.1002
N 1.7348 1.6586 -1.3770
C -1.5918 0.6986 -0.9716
C -1.5809 -0.3446 0.0087
H -0.7797 -2.9974 2.8220
H -1.8039 -2.9059 1.3644
F 2.4161 -1.6984 0.5001
F 3.1567 0.3048 0.3570
N -2.8239 0.9554 -1.4342
C 0.6514 1.0059 -0.8817
N 1.5974 2.7229 -2.2788
N -2.7874 -0.8611 0.2689
O -0.1313 -1.6703 1.4757
N -0.5048 1.3588 -1.4080
H 2.6212 1.6052 -0.9218
C -0.3164 -0.7093 0.5761
C 0.7980 -0.0200 0.1382
C -1.2374 -2.3372 2.0942
H 0.8260 3.3000 -1.9582
C 2.1069 -0.4282 0.7715
H -1.8900 -1.6227 2.5874
H 1.2807 2.3344 -3.1600

COC(=O)CC(=S)c1ccc(N)cc1, C10H11NO2S:

Rotational constants (GHz): 0.823, 0.424, 0.327

25
COC(=O)CC(=S)c1ccc(N)cc1
O 0.8866 -1.5622 -2.1380
C 0.1200 -0.4437 0.9874
C -1.0035 0.2470 0.5081
C -0.5043 -2.4398 -0.4553
H -0.0793 3.9275 2.8042
H 1.8758 -0.2610 2.2000
N -0.5411 3.5891 1.9784
H 2.1488 -0.8395 -3.5313
H 1.4859 2.0950 2.7985
S 1.5025 -2.7764 1.3482
H -1.5536 -2.4209 -0.1651
C -1.2367 1.5679 0.8513
H -2.1124 2.0762 0.4698
C 0.7830 1.5741 2.1613
C 1.0765 -0.8720 -3.3787
H 0.6652 0.1320 -3.3136
H -1.4836 3.9259 1.8885
C 0.3663 -1.8441 0.6320
H -0.2035 -3.4743 -0.6053
O -1.3257 -1.3423 -2.4428
H -1.7188 -0.2426 -0.1365
C 1.0045 0.2561 1.8237
C -0.3468 2.2525 1.6821
C -0.3922 -1.7174 -1.7797
H 0.5866 -1.4074 -4.1874

CN(C)[C@@]1(C#N)C[C@@H](S[C@@H]2CC[C@H](CCO)OC2)CN1, C14H25N3O2S:

Rotational constants (GHz): 0.930, 0.111, 0.107

45
CN(C)[C@@]1(C#N)C[C@@H](S[C@@H]2CC[C@H](CCO)OC2)CN1
O 1.5130 -0.0008 -5.8653
H 1.4793 2.5168 5.8783
H 0.3374 -1.5071 1.1217
C -1.5462 -1.3703 -2.8717
H -1.2539 -1.2325 1.8383
C -0.7070 -1.0626 -1.6341
H 1.3713 -0.7800 3.0030
H 1.1181 -1.6936 -3.8211
C 0.2027 1.4856 2.3387
H 0.8567 0.5965 -5.4916
H 0.1082 -1.2958 -6.6706
H -1.7374 -2.4414 -2.9510
C 0.9019 -1.2766 -5.9140
O -0.5553 0.5182 -4.0294
C -0.2969 0.6104 1.1794
H 1.5401 0.2705 6.5339
C 0.7732 2.3213 5.0747
C -0.2421 -0.8352 1.7480
C -0.3901 0.4262 -1.6035
H 0.2298 -1.6245 -1.6471
H -0.0057 -2.7509 -4.6593
H 0.8375 -0.9873 5.5029
H -0.2183 0.1912 6.3055
H 1.6761 -1.9721 -6.2328
H -0.2378 2.5418 5.4431
H -1.6007 -0.9024 -4.9617
C 0.7536 0.0484 5.8162
N 0.3590 -0.7611 3.0831
H 1.2716 1.6872 2.2401
N 0.9224 0.9309 4.6629
H -1.3146 0.9984 -1.4879
H -1.2486 -1.3603 -0.7358
C -1.3952 0.5931 3.9867
C 0.2665 0.8368 -2.9140
H -1.3199 0.8784 0.9146
H 0.4108 1.9145 -2.9507
C 0.3292 -1.7135 -4.5742
H 1.0044 2.9908 4.2507
C -0.8741 -0.8787 -4.1473
H -2.5132 -0.8717 -2.7800
C 0.0448 0.5806 3.5707
N -2.4979 0.6652 4.3299
H -0.3326 2.4297 2.4002
S 0.7333 0.9281 -0.2731
H 1.2467 0.3574 -3.0065